## Reaction thermochemistry (calculated, isolated molecules, 298.15 K, machine-learned potential, ±0.03 eV)

reaction	ΔH (eV)	ΔG (eV)
O=C(O)c1cccnc1 + CO -> COC(=O)c1cccnc1 + O	-0.222	-0.171